Computed reaction thermochemistry (gas phase, 298.15 K, machine-learned potential, ±0.6 kcal/mol)

reaction	heat of reaction (kcal/mol)
NCC1CCCC1O ⇌ NCC1CCCC1=O + hydrogen, [H][H]	13.2
NCC1CCCC1O + chlorine, ClCl ⇌ NCC1CC(Cl)CC1O + hydrogen chloride, Cl	-30.9